## Calculated bond dissociation enthalpies (isolated molecules, 298.15 K, ±0.5 kcal/mol)

### C=C(O)C[Si](C)(C)C

bond: radicals formed; bond dissociation enthalpy (kcal/mol)
- C-O: C=[C]C[Si](C)(C)C + [OH]; 108.9
- C-C: C=[C]O + [CH2][Si](C)(C)C; 101.0
- C-Si: [CH2]C(=C)O + C[Si](C)C; 80.1
- C-Si: C=C(O)C[Si](C)C + [CH3]; 92.7
- C-H: [CH]=C(O)C[Si](C)(C)C + [H]; 113.3
- O-H: C=C([O])C[Si](C)(C)C + [H]; 83.3
- C-H: C=C(O)[CH][Si](C)(C)C + [H]; 88.3
- C-H: [CH2][Si](C)(C)CC(=C)O + [H]; 101.4

### C=C(O)Cc1ccc(C#N)cc1

- C-O: C=[C]Cc1ccc(C#N)cc1 + [OH]; 109.8
- C-C: C=[C]O + [CH2]c1ccc(C#N)cc1; 89.2
- C-C: [CH2]C(=C)O + N#Cc1cc[c]cc1; 91.6
- C-C: C=C(O)Cc1cc[c]cc1 + [C]#N; 134.1
- C-H: [CH]=C(O)Cc1ccc(C#N)cc1 + [H]; 113.7
- O-H: C=C([O])Cc1ccc(C#N)cc1 + [H]; 85.5
- C-H: C=C(O)[CH]c1ccc(C#N)cc1 + [H]; 84.0
- C-H: C=C(O)Cc1[c]cc(C#N)cc1 + [H]; 113.6
- C-H: C=C(O)Cc1c[c]c(C#N)cc1 + [H]; 114.5

### C=C(O)Cc1ccc(C)cc1

- C-O: C=[C]Cc1ccc(C)cc1 + [OH]; 109.6
- C-C: C=[C]O + [CH2]c1ccc(C)cc1; 89.7
- C-C: [CH2]C(=C)O + Cc1cc[c]cc1; 91.1
- C-C: C=C(O)Cc1cc[c]cc1 + [CH3]; 103.3
- C-H: [CH]=C(O)Cc1ccc(C)cc1 + [H]; 113.5
- O-H: C=C([O])Cc1ccc(C)cc1 + [H]; 85.2
- C-H: C=C(O)[CH]c1ccc(C)cc1 + [H]; 84.1
- C-H: C=C(O)Cc1[c]cc(C)cc1 + [H]; 112.7
- C-H: C=C(O)Cc1c[c]c(C)cc1 + [H]; 112.5
- C-H: [CH2]c1ccc(CC(=C)O)cc1 + [H]; 89.4

### C=C(O)Cc1ccc(F)cc1

- C-O: C=[C]Cc1ccc(F)cc1 + [OH]; 109.7
- C-C: C=[C]O + [CH2]c1ccc(F)cc1; 90.0
- C-C: [CH2]C(=C)O + Fc1cc[c]cc1; 91.6
- C-F: C=C(O)Cc1cc[c]cc1 + [F]; 126.6
- C-H: [CH]=C(O)Cc1ccc(F)cc1 + [H]; 113.6
- O-H: C=C([O])Cc1ccc(F)cc1 + [H]; 85.3
- C-H: C=C(O)[CH]c1ccc(F)cc1 + [H]; 84.4
- C-H: C=C(O)Cc1[c]cc(F)cc1 + [H]; 113.1
- C-H: C=C(O)Cc1c[c]c(F)cc1 + [H]; 115.1

### C=C(O)Cc1ccc(OC)cc1

- C-O: C=[C]Cc1ccc(OC)cc1 + [OH]; 109.7
- C-C: C=[C]O + [CH2]c1ccc(OC)cc1; 89.5
- C-C: [CH2]C(=C)O + COc1cc[c]cc1; 91.7
- C-O: C=C(O)Cc1cc[c]cc1 + C[O]; 101.7
- C-O: C=C(O)Cc1ccc([O])cc1 + [CH3]; 64.1
- C-H: [CH]=C(O)Cc1ccc(OC)cc1 + [H]; 113.5
- O-H: C=C([O])Cc1ccc(OC)cc1 + [H]; 85.0
- C-H: C=C(O)[CH]c1ccc(OC)cc1 + [H]; 83.9
- C-H: C=C(O)Cc1[c]cc(OC)cc1 + [H]; 112.7
- C-H: C=C(O)Cc1c[c]c(OC)cc1 + [H]; 112.5
- C-H: [CH2]Oc1ccc(CC(=C)O)cc1 + [H]; 97.5

### C=C(O)Cc1ccco1

- C-O: C=[C]Cc1ccco1 + [OH]; 109.8
- C-C: C=[C]O + [CH2]c1ccco1; 85.9
- C-C: [CH2]C(=C)O + [c]1ccco1; 99.3
- C-H: [CH]=C(O)Cc1ccco1 + [H]; 113.4
- O-H: C=C([O])Cc1ccco1 + [H]; 84.4
- C-H: C=C(O)[CH]c1ccco1 + [H]; 76.7
- C-H: C=C(O)Cc1[c]cco1 + [H]; 119.7
- C-H: C=C(O)Cc1c[c]co1 + [H]; 120.0
- C-H: C=C(O)Cc1cc[c]o1 + [H]; 119.5

### C=CC=C(O)CC1CC1

- C-C: [CH]=C + [CH]=C(O)CC1CC1; 117.6
- C-O: C=CC=[C]CC1CC1 + [OH]; 109.8
- C-C: C=CC=[C]O + [CH2]C1CC1; 100.0
- C-C: [CH2]C(O)=CC=C + [CH]1CC1; 80.2
- C-H: [CH]=CC=C(O)CC1CC1 + [H]; 111.6
- C-H: C=[C]C=C(O)CC1CC1 + [H]; 99.6
- C-H: C=C[C]=C(O)CC1CC1 + [H]; 105.3
- O-H: C=CC=C([O])CC1CC1 + [H]; 75.9
- C-H: C=CC=C(O)[CH]C1CC1 + [H]; 80.3
- C-H: C=CC=C(O)C[C]1CC1 + [H]; 107.0
- C-H: C=CC=C(O)CC1[CH]C1 + [H]; 109.1

### C=CC=C(O)Cc1cccs1

- C-C: [CH]=C + [CH]=C(O)Cc1cccs1; 118.2
- C-O: C=CC=[C]Cc1cccs1 + [OH]; 110.5
- C-C: C=CC=[C]O + [CH2]c1cccs1; 88.2
- C-C: [CH2]C(O)=CC=C + [c]1cccs1; 89.6
- C-H: [CH]=CC=C(O)Cc1cccs1 + [H]; 111.6
- C-H: C=[C]C=C(O)Cc1cccs1 + [H]; 99.8
- C-H: C=C[C]=C(O)Cc1cccs1 + [H]; 105.3
- O-H: C=CC=C([O])Cc1cccs1 + [H]; 76.0
- C-H: C=CC=C(O)[CH]c1cccs1 + [H]; 78.3
- C-H: C=CC=C(O)Cc1[c]ccs1 + [H]; 115.4
- C-H: C=CC=C(O)Cc1c[c]cs1 + [H]; 115.6
- C-H: C=CC=C(O)Cc1cc[c]s1 + [H]; 117.6